A distorted molecule: calculated positions (Å), displacements from the relaxed shape (Å), forces (eV/Å, ±0.009) and work on the way back, half of force times distance (eV); atoms in the order of the SMILES, hydrogens last

## CO[C@H]1CC[C@H](CF)CC1

25
positions, displacements, forces, work
C 1.09 0.33 2.73 -0.04 0.05 -0.01 2.96 -2.54 -0.79 0.12
O 1.25 -0.25 1.43 -0.02 -0.02 0.00 -0.38 1.35 0.37 0.01
C 0.16 -1.05 1.02 -0.03 0.01 -0.01 0.62 -0.75 1.95 0.02
C -1.14 -0.31 0.88 -0.04 -0.04 -0.01 -0.17 1.31 1.04 0.03
C -0.85 0.92 0.01 0.06 -0.02 0.05 -2.80 2.62 -0.38 0.12
C 0.00 0.64 -1.22 -0.06 0.01 -0.03 4.30 -0.94 1.56 0.16
C -0.23 1.46 -2.45 0.02 -0.01 -0.04 -1.47 1.52 4.07 0.10
F -1.45 1.14 -2.90 0.06 -0.02 0.01 -2.43 -0.37 -1.16 0.08
C 0.06 -0.88 -1.50 0.00 -0.02 0.01 0.36 0.10 -0.17 0.00
C 0.62 -1.69 -0.21 0.05 -0.02 0.11 -5.62 -0.85 -4.25 0.37
H 0.96 -0.51 3.41 0.01 0.02 -0.04 -0.21 0.18 0.43 0.01
H 0.32 1.01 2.83 0.01 0.01 0.02 -1.66 1.58 -0.05 0.00
H 2.08 0.76 2.91 0.02 -0.02 -0.08 -0.61 0.21 0.26 0.02
H 0.08 -1.82 1.78 0.01 0.03 0.00 -0.32 -0.34 0.43 0.01
H -1.91 -0.95 0.45 -0.05 -0.01 -0.03 0.23 0.04 -0.13 0.00
H -1.54 -0.01 1.90 -0.06 -0.07 0.04 0.56 -0.28 -1.25 0.03
H -1.85 1.30 -0.42 0.03 0.07 0.03 0.84 -0.60 0.61 0.00
H -0.53 1.88 0.59 0.00 0.09 0.06 -0.03 -1.95 -0.76 0.11
H 1.09 0.90 -0.81 0.02 -0.01 0.07 -1.78 -0.39 -1.20 0.06
H 0.41 1.29 -3.20 -0.06 0.00 0.01 2.81 -0.69 -2.54 0.10
H -0.25 2.52 -2.17 0.01 -0.02 0.00 0.12 -0.10 -0.26 0.00
H 0.69 -1.08 -2.42 0.02 -0.02 -0.03 -0.39 0.17 1.05 0.02
H -0.96 -1.19 -1.80 0.00 -0.03 -0.03 0.26 -0.14 0.37 0.00
H 0.20 -2.72 -0.38 0.02 -0.03 -0.01 0.25 0.93 0.67 0.01
H 1.58 -1.78 -0.38 -0.08 -0.04 -0.04 4.54 -0.08 0.11 0.18

Sum of the work: 1.56 eV. Energy above the relaxed shape: 1.52 eV